# Deprotonation enthalpy by substituent, calculated (isolated molecules, 298.15 K, from a machine-learned potential, ±0.03 eV)

substituent,molecule,product,deprotonation enthalpy (eV)
4-pyridyl,O=C(Cc1ccncc1)C(=O)Cc1cccs1,O=C([CH-]c1ccncc1)C(=O)Cc1cccs1,14.318
methoxycarbonyl,COC(=O)CC(=O)C(=O)Cc1cccs1,COC(=O)[CH-]C(=O)C(=O)Cc1cccs1,14.432
4-chlorophenyl,O=C(Cc1ccc(Cl)cc1)C(=O)Cc1cccs1,O=C([CH-]c1ccc(Cl)cc1)C(=O)Cc1cccs1,14.443
trifluoromethyl,O=C(Cc1cccs1)C(=O)CC(F)(F)F,O=C([CH-]C(F)(F)F)C(=O)Cc1cccs1,14.480
vinyl,C=CCC(=O)C(=O)Cc1cccs1,C=C[CH-]C(=O)C(=O)Cc1cccs1,14.572
phenoxy,O=C(COc1ccccc1)C(=O)Cc1cccs1,O=C([CH-]Oc1ccccc1)C(=O)Cc1cccs1,14.741
oxiranyl,O=C(Cc1cccs1)C(=O)CC1CO1,O=C([CH-]C1CO1)C(=O)Cc1cccs1,14.751
dimethylphosphino,CP(C)CC(=O)C(=O)Cc1cccs1,CP(C)[CH-]C(=O)C(=O)Cc1cccs1,14.841
benzyl,O=C(CCc1ccccc1)C(=O)Cc1cccs1,O=C([CH-]Cc1ccccc1)C(=O)Cc1cccs1,14.948
H,CC(=O)C(=O)Cc1cccs1,[CH2-]C(=O)C(=O)Cc1cccs1,15.192